# Heats of reaction, computed (isolated molecules, 298.15 K, ±0.5 kcal/mol)

reaction: type, heat of reaction (kcal/mol), ΔG (kcal/mol)
- COCC=CO + C ⇌ CC=CO + COC: exchange of groups with methane, 7.6, 4.9
- COCC=CO + ClCl ⇌ OC=CCOCCl + Cl: chlorination of a saturated carbon, -31.4, -31.0
- COCC=CO + Br ⇌ COCCC(O)Br: addition of hydrogen bromide to the C=C bond, -17.9, -7.1
- COCC=CO + C ⇌ C=CO + CCOC: exchange of groups with methane, 5.5, 3.1